**Computed geometry (isolated molecules, Å, at the energy minimum)**

31
C10H16FNO3
H -1.06 2.45 0.61
H -2.63 0.27 -1.64
H 1.27 0.51 -1.50
H -0.99 1.47 2.76
C -0.31 -0.69 -0.61
H 0.46 1.79 0.11
O 2.80 -1.79 -0.57
C 0.36 -0.01 -1.81
H -1.05 0.68 -3.33
H 0.66 -0.76 -2.55
C -0.70 0.97 -2.35
F 1.21 0.07 3.63
H -0.72 -2.42 -1.40
C -0.10 1.33 2.14
H -0.28 -0.77 2.62
O -1.23 -1.67 -1.07
C -1.85 0.95 -1.32
H -2.29 1.93 -1.17
C -0.45 1.56 0.67
C -1.20 0.42 -0.03
H 2.17 -1.18 1.85
O 1.18 -3.11 -1.12
H 0.63 2.08 2.46
H 0.11 -2.15 0.88
N 1.64 -2.16 -0.50
C 0.50 -0.03 2.44
H -0.27 1.97 -2.44
C 1.44 -0.54 1.36
C 0.67 -1.38 0.36
H -1.95 -0.01 0.64
H 1.99 0.27 0.88
SMILES: O=[N+]([O-])[C@H]1C[C@@H](F)CC[C@H]2CCC[C@]21O

39
C15H20N2OS
C 2.83 -0.23 3.32
H 2.50 2.51 -0.55
H 1.91 1.94 1.82
C -1.18 1.51 -0.72
C 2.33 -1.67 3.55
H 2.27 -2.78 1.67
H 3.35 0.98 -0.71
C 2.51 1.46 -0.21
H 3.56 -0.57 1.32
H 3.15 -2.34 3.78
C 1.23 0.79 -0.70
C 2.71 1.40 1.30
H 3.65 1.91 1.55
H -2.05 -1.96 -2.37
C 1.46 -0.80 1.48
H 0.60 -0.24 1.86
H -5.85 -0.95 -4.07
C -2.83 -1.23 -2.55
C -4.82 0.62 -3.03
H 2.17 0.49 3.81
C -3.96 -1.60 -3.27
H -4.06 -2.61 -3.63
C 1.63 -2.10 2.24
N -1.50 0.36 -1.39
S 1.23 -0.99 -0.30
O -1.91 2.48 -0.59
H -5.60 1.36 -3.21
C -3.69 1.01 -2.31
H -3.59 2.01 -1.93
N 0.09 1.50 -0.16
H 0.68 -2.61 2.41
H 1.64 -1.71 4.40
H 3.83 -0.06 3.70
H 1.21 0.81 -1.80
H -0.89 -0.43 -1.21
H 0.29 2.40 0.24
C 2.74 -0.03 1.81
C -2.69 0.07 -2.07
C -4.97 -0.67 -3.51
SMILES: O=C(Nc1ccccc1)N[C@H]1CC[C@H]2CCC[C@@H]2S1

27
C9H16S2
H -1.70 -2.24 -0.93
H -2.53 -0.17 1.16
H -1.91 0.12 -1.82
H 1.43 -2.11 -1.74
S 0.73 -1.02 -2.04
H 2.56 -0.85 0.00
H -0.01 1.42 -1.26
C -1.88 0.50 -0.79
H -0.27 -1.20 1.55
C 1.81 -0.14 0.35
H 2.18 1.50 -0.98
H 0.35 -2.46 0.50
H -2.12 -2.59 0.74
C 0.46 -0.47 -0.31
H 1.71 -0.28 1.43
H -2.44 1.43 -0.77
H -3.53 -0.73 -0.18
H 3.31 1.41 0.35
S -0.31 1.80 1.06
C -2.50 -0.55 0.13
C 2.26 1.29 0.09
C -0.42 0.80 -0.45
C -1.68 -1.83 0.08
C -0.25 -1.55 0.52
C 1.44 2.29 0.90
H 1.82 2.34 1.93
H 1.50 3.29 0.47
SMILES: S[C@]12CCCC[C@H]1SCCC2

12
C4H4N2OS
C 1.80 -1.29 0.28
N 0.62 -1.42 -0.40
C -1.14 1.64 0.24
N -0.23 0.63 0.20
C -0.44 -0.51 -0.49
H 2.44 -2.18 0.17
H -2.60 3.36 0.35
C -1.91 2.55 0.30
H 0.65 0.72 0.70
O 2.13 -0.34 0.95
S -1.77 -0.89 -1.38
H 0.46 -2.27 -0.92
SMILES: C#CNC(=S)NC=O

17
C7H8F2
C -1.33 0.60 -0.28
C 1.44 0.34 -0.13
F -3.39 0.10 0.76
H -0.91 2.97 0.19
H 2.26 1.01 0.04
C 1.59 -1.09 0.36
H 2.50 -1.32 0.88
F -1.92 -1.50 0.60
C 0.12 0.94 -0.09
H 0.82 -1.09 -1.71
H -1.72 0.39 -1.27
H 0.70 -1.58 0.72
C 1.66 -0.80 -1.11
H 2.62 -0.83 -1.59
H -1.68 0.08 1.79
C -2.05 -0.15 0.79
C -0.71 1.93 0.04
SMILES: FC(F)[C@H]1C=C1C1CC1

35
C11H20NPSSi
H 1.12 -2.35 3.92
C -1.78 -2.54 -1.38
H -1.80 4.69 -0.45
H 1.52 -0.71 -2.77
C 0.77 -1.81 0.20
H -0.07 4.39 -0.69
H -0.77 -0.38 3.35
H -2.43 -2.26 -2.21
H 1.26 -2.75 -0.07
P -0.07 -2.11 1.82
H 0.31 0.31 2.12
C -0.52 -0.39 2.29
H 1.01 -2.37 -3.03
N -2.38 0.47 -0.92
H 0.03 -1.04 -3.66
C -0.35 1.59 -0.66
H 2.92 2.49 0.06
C -0.96 4.07 -0.15
H -1.42 -3.56 -1.54
C 1.11 1.68 -0.64
H -1.39 -0.05 1.74
C 1.42 -2.29 2.88
H -2.38 -2.53 -0.46
H 2.11 -1.46 2.75
C -1.06 0.37 -0.94
H 1.38 3.18 0.83
H 1.55 -1.05 0.31
H -0.78 4.23 0.91
H 1.63 0.99 -1.30
C 1.84 2.50 0.12
H 1.94 -3.22 2.62
C 0.65 -1.36 -2.82
S -2.82 2.02 -0.57
C -1.23 2.62 -0.44
Si -0.35 -1.36 -1.24
SMILES: C=Cc1c([Si](C)(C)CP(C)C)nsc1C